Computed conformers (gas phase, atoms numbered as in the SMILES, hydrogens last, ±0.4 kJ/mol)

**c1ccc(OCc2ccc3c(ccc4nonc43)c2)cc1**

{"conformer": "1", "shape": "C3-C4-O5-C6 -177°; C4-O5-C6-C7 -75°; O5-C6-C7-C8 160°", "energy_above_the_lowest_kj_per_mol": 0.00}
{"conformer": "2", "shape": "C3-C4-O5-C6 176°; C4-O5-C6-C7 74°; O5-C6-C7-C8 -158°", "energy_above_the_lowest_kj_per_mol": 0.11}
{"conformer": "3", "shape": "C3-C4-O5-C6 178°; C4-O5-C6-C7 73°; O5-C6-C7-C8 30°", "energy_above_the_lowest_kj_per_mol": 1.42}
{"conformer": "4", "shape": "C3-C4-O5-C6 178°; C4-O5-C6-C7 -178°; O5-C6-C7-C8 55°", "energy_above_the_lowest_kj_per_mol": 3.37}

**CCc1cccc(CCC=O)c1**

{"conformer": "1", "shape": "C1-C2-C3-C4 -91°; C6-C7-C8-C9 85°; C7-C8-C9-C10 76°; C8-C9-C10-O11 11°", "energy_above_the_lowest_kj_per_mol": 0.00}
{"conformer": "2", "shape": "C1-C2-C3-C4 89°; C6-C7-C8-C9 90°; C7-C8-C9-C10 -179°; C8-C9-C10-O11 0°", "energy_above_the_lowest_kj_per_mol": 0.33}
{"conformer": "3", "shape": "C1-C2-C3-C4 -89°; C6-C7-C8-C9 90°; C7-C8-C9-C10 -180°; C8-C9-C10-O11 0°", "energy_above_the_lowest_kj_per_mol": 0.42}
{"conformer": "4", "shape": "C1-C2-C3-C4 90°; C6-C7-C8-C9 81°; C7-C8-C9-C10 76°; C8-C9-C10-O11 12°", "energy_above_the_lowest_kj_per_mol": 0.46}
{"conformer": "5", "shape": "C1-C2-C3-C4 90°; C6-C7-C8-C9 86°; C7-C8-C9-C10 77°; C8-C9-C10-O11 12°", "energy_above_the_lowest_kj_per_mol": 0.47}

**C[Si](C)(C)[C@@H]1CC[C@@H](S(C)(=O)=O)OC1**

{"conformer": "1", "shape": "C1-Si2-C5-C6 -60°; C7-C8-S9-C10 174°; Si2 on C5 equatorial; S9 on C8 equatorial", "energy_above_the_lowest_kj_per_mol": 0.00}
{"conformer": "2", "shape": "C1-Si2-C5-C6 -56°; C7-C8-S9-C10 74°; Si2 on C5 equatorial; S9 on C8 equatorial", "energy_above_the_lowest_kj_per_mol": 3.19}
{"conformer": "3", "shape": "C1-Si2-C5-C6 -53°; C7-C8-S9-C10 180°", "energy_above_the_lowest_kj_per_mol": 11.21}
{"conformer": "4", "shape": "C1-Si2-C5-C6 -54°; C7-C8-S9-C10 -179°", "energy_above_the_lowest_kj_per_mol": 14.56}
{"conformer": "5", "shape": "C1-Si2-C5-C6 53°; C7-C8-S9-C10 173°", "energy_above_the_lowest_kj_per_mol": 18.85}